## Electron affinities of radicals, computed (gas phase, 298.15 K, ±0.4 kcal/mol)

{"radical": "CC([NH])(C#N)C#N", "anion": "CC([NH-])(C#N)C#N", "electron_affinity_kcal_per_mol": 59.4}